Calculated tautomers (gas phase, 298.15 K, machine-learned potential, ±0.4 kcal/mol)

tautomer A: tautomer B | ΔH (A to B) (kcal/mol) | ΔG (A to B) (kcal/mol) | B at equilibrium (%)
C=NC(=O)CCC#N: C=NC(O)=CCC#N | 13.0 | 13.7 | <1